# Binding of pairs of molecules (computed, isolated molecules, best geometry found, against the relaxed molecules far apart, ±0.4 kJ/mol)

pair	binding energy (kJ/mol)	closest contact
C[C@@H](N)P(C)C with chloromethane, CCl	17.4	N···H 2.48 Å